Calculated electron affinities of radicals (isolated molecules, 298.15 K, ±1.9 kJ/mol)

{"radical": "CSC=CO[CH]C=O", "anion": "CSC=CO[CH-]C=O", "electron_affinity_kj_per_mol": 184}